Electron affinities of radicals, calculated (isolated molecules, 298.15 K, machine-learned potential, ±2 kJ/mol):

radical: anion, electron affinity (kJ/mol)
[NH]Cc1cocc1Br: [NH-]Cc1cocc1Br, 108.9
NC(=O)[CH]Nc1cccc(-c2ccccc2)c1: NC(=O)[CH-]Nc1cccc(-c2ccccc2)c1, 123.5
CC(=O)O[N]CC(C)(C)C: CC(=O)O[N-]CC(C)(C)C, 133.0
NC(=O)[CH]C1CCCCC1: NC(=O)[CH-]C1CCCCC1, 144.6
[CH2]C(=O)ONCC(C)(C)C: [CH2-]C(=O)ONCC(C)(C)C, 201.2
NC(=O)C[N]c1cccc(-c2ccccc2)c1: NC(=O)C[N-]c1cccc(-c2ccccc2)c1, 206.9
[CH2]C(=O)Nc1nnoc1NCc1ncnc2ccccc12: [CH2-]C(=O)Nc1nnoc1NCc1ncnc2ccccc12, 245.8
CS(=O)[CH]OP(=O)(O)O: CS(=O)[CH-]OP(=O)(O)O, 247.2
CC(=O)Nc1nnoc1[N]Cc1ncnc2ccccc12: CC(=O)Nc1nnoc1[N-]Cc1ncnc2ccccc12, 257.5
[NH]C(=O)CC1CCCCC1: [NH-]C(=O)CC1CCCCC1, 276.3
CC(=O)[CH]C(O)C(O)Cl: CC(=O)[CH-]C(O)C(O)Cl, 278.1
[NH]C(=O)CNc1cccc(-c2ccccc2)c1: [NH-]C(=O)CNc1cccc(-c2ccccc2)c1, 332.9
[C]#CC12CC(C(F)(F)F)C1CSCS2: [C-]#CC12CC(C(F)(F)F)C1CSCS2, 339.9
CS(=O)COP([O])(=O)O: CS(=O)COP(=O)([O-])O, 445.0